## Calculated bonds broken and formed (gas phase, 298.15 K, bond dissociation enthalpies in kJ/mol, ±2 kJ/mol)

C=C(C)CC(=O)C=CC(F)(F)F + Br (hydrogen bromide) → FC(F)(F)C=CBr + C=C(C)CC=O: ΔH 58.5 kJ/mol
  broken: C-C in C=C(C)CC(=O)C=CC(F)(F)F 401.0, Br-H in Br (hydrogen bromide) 364.7
  formed: C-Br in FC(F)(F)C=CBr 335.4, C-H in C=C(C)CC=O 371.8

C=CC(=O)CC(=O)O + S (hydrogen sulfide) → O=C(O)S + C=CC(C)=O: ΔH 6.5 kJ/mol
  broken: C-C in C=CC(=O)CC(=O)O 357.7, S-H in S (hydrogen sulfide) 380.5
  formed: C-S in O=C(O)S 326.6, C-H in C=CC(C)=O 405.1

C=CC(=O)CC(N)=O + Br (hydrogen bromide) → NC(=O)CC(=O)Br + C=C (ethylene): ΔH 20.0 kJ/mol
  broken: C-C in C=CC(=O)CC(N)=O 404.3, Br-H in Br (hydrogen bromide) 364.7
  formed: C-Br in NC(=O)CC(=O)Br 286.9, C-H in C=C (ethylene) 462.1